# Calculated tautomeric equilibria (isolated molecules, 298.15 K, from a machine-learned potential, ±0.3 kcal/mol)

{"tautomer_a": "C#CCC=C(O)CC", "tautomer_b": "C#CCCC(O)=CC", "delta_h_a_to_b_kcal_per_mol": -0.3, "delta_g_a_to_b_kcal_per_mol": -0.6}
{"tautomer_a": "C#CCCC(=O)CC", "tautomer_b": "C#CCCC(O)=CC", "delta_h_a_to_b_kcal_per_mol": 10.8, "delta_g_a_to_b_kcal_per_mol": 11.7}
{"tautomer_a": "C=C(O)NCCBr", "tautomer_b": "CC(=O)NCCBr", "delta_h_a_to_b_kcal_per_mol": -25.2, "delta_g_a_to_b_kcal_per_mol": -25.9}
{"tautomer_a": "CC(O)=NCCBr", "tautomer_b": "CC(=O)NCCBr", "delta_h_a_to_b_kcal_per_mol": -13.7, "delta_g_a_to_b_kcal_per_mol": -13.5}
{"tautomer_a": "C=CC1C=COC1=NN", "tautomer_b": "C=Cc1ccoc1NN", "delta_h_a_to_b_kcal_per_mol": -3.3, "delta_g_a_to_b_kcal_per_mol": -3.6}
{"tautomer_a": "C=C(O)OC1CO1", "tautomer_b": "CC(=O)OC1CO1 (acetoxyoxirane)", "delta_h_a_to_b_kcal_per_mol": -24.7, "delta_g_a_to_b_kcal_per_mol": -25.4}
{"tautomer_a": "C=NC=C(O)OC", "tautomer_b": "C=NCC(=O)OC", "delta_h_a_to_b_kcal_per_mol": -15.0, "delta_g_a_to_b_kcal_per_mol": -16.2}
{"tautomer_a": "Nc1cc(=O)[nH]o1", "tautomer_b": "Nc1cc(O)no1", "delta_h_a_to_b_kcal_per_mol": -1.9, "delta_g_a_to_b_kcal_per_mol": -1.9}
{"tautomer_a": "N=C1CC(=O)NO1", "tautomer_b": "Nc1cc(O)no1", "delta_h_a_to_b_kcal_per_mol": -5.7, "delta_g_a_to_b_kcal_per_mol": -5.5}
{"tautomer_a": "N=C1CC(O)=NO1", "tautomer_b": "Nc1cc(O)no1", "delta_h_a_to_b_kcal_per_mol": -7.5, "delta_g_a_to_b_kcal_per_mol": -7.5}
{"tautomer_a": "N=c1cc(O)[nH]o1", "tautomer_b": "Nc1cc(O)no1", "delta_h_a_to_b_kcal_per_mol": -18.3, "delta_g_a_to_b_kcal_per_mol": -18.5}
{"tautomer_a": "C#CCOC(O)=NCC", "tautomer_b": "C#CCOC(=O)NCC", "delta_h_a_to_b_kcal_per_mol": -19.4, "delta_g_a_to_b_kcal_per_mol": -19.7}
{"tautomer_a": "CCOC(O)=NCC#N", "tautomer_b": "CCOC(=O)NCC#N", "delta_h_a_to_b_kcal_per_mol": -17.2, "delta_g_a_to_b_kcal_per_mol": -17.2}